# Electron affinities of radicals, computed (gas phase, 298.15 K, machine-learned potential, ±2 kJ/mol)

radical             anion                electron affinity (kJ/mol)
COC(=O)C1C[CH]C1=O  COC(=O)C1C[CH-]C1=O  207.3
CC(C[O])CCl         CC(C[O-])CCl         213.5
COC(=O)[C]1CCC1=O   COC(=O)[C-]1CCC1=O   255.0
[C]#Cc1noc(C)n1     [C-]#Cc1noc(C)n1     353.6